# Conformers of CN(c1cnc2nnccc2c1)c1cnccn1 (computed, gas phase, atoms numbered as in the SMILES, hydrogens last, machine-learned potential, ±0.004 eV)

conformer: shape, ΔE (eV)
1: C1-N2-C3-C4 -151°; C1-N2-C13-C14 -146°, 0.000
2: C1-N2-C3-C4 -60°; C1-N2-C13-C14 172°, 0.009
3: C1-N2-C3-C4 -142°; C1-N2-C13-C14 14°, 0.035